Computed proton affinities (gas phase, 298.15 K, ±1.9 kJ/mol)

CC(=O)C1CNC(F)O1:

ion formed: atom; proton affinity (kJ/mol)
CC(=O)C1C[NH2+]C(F)O1: N; 876
CC(=[OH+])C1CNC(F)O1: O; 833
CC(=O)C1CNC(F)[OH+]1: O; 805

COC(C)(O)C(=O)O:

C[OH+]C(C)(O)C(=O)O: O; 813
COC(C)(O)C(O)=[OH+]: O; 813
COC(C)([OH2+])C(=O)O: O; 796
COC(C)(O)C(=O)[OH2+]: O; 735

CPc1ccccc1:

C[PH2+]c1ccccc1: P; 922